Computed conformers of CC(=O)OCC(=O)/C=C\CCc1ccccc1 (gas phase, atoms numbered as in the SMILES, hydrogens last, machine-learned potential, ±0.1 kcal/mol):

| conformer | shape | ΔE (kcal/mol) |
| --- | --- | --- |
| 1 | C1-C2-O4-C5 172°; C2-O4-C5-C6 -73°; O4-C5-C6-O7 -2°; C5-C6-C8-C9 171°; C8-C9-C10-C11 84° | 0.00 |
| 2 | C1-C2-O4-C5 172°; C2-O4-C5-C6 -73°; O4-C5-C6-O7 -2°; C5-C6-C8-C9 170°; C8-C9-C10-C11 85° | 0.00 |
| 3 | C1-C2-O4-C5 -171°; C2-O4-C5-C6 73°; O4-C5-C6-O7 2°; C5-C6-C8-C9 -169°; C8-C9-C10-C11 -87° | 0.26 |
| 4 | C1-C2-O4-C5 -178°; C2-O4-C5-C6 70°; O4-C5-C6-O7 -153°; C5-C6-C8-C9 -155°; C8-C9-C10-C11 141° | 0.50 |